Enthalpies of isomers (computed, gas phase, 298.15 K)

C5H8BrNO (±0.008 eV)

isomer: enthalpy above the lowest of these (eV)
- CC(=O)C/N=C/CBr: 0.000
- CC(=O)C/N=C\CBr: 0.114

C8H11BrN4O5 (±0.03 eV)

- CCOc1nnn(C(=O)O[C@H](NO)C(C)=O)c1Br: 0.000
- N#COCC[C@]1(Br)CN(C(N)=O)CO[C@@H]1[N+](=O)[O-]: 0.117